## Geometry and vibrations, computed (isolated molecules, Å, at the energy minimum)

### CS(=O)(=O)[C@H](C#N)Cc1cccs1, C8H9NO2S2

22
C8H9NO2S2
C -1.9778 0.8524 -0.6766
H 0.0674 -1.6452 0.0278
H 2.5485 -0.2562 -2.8014
H 0.5000 1.2329 -2.0944
C -1.4384 0.9233 0.6755
C -0.0400 1.5627 0.7369
C 2.2676 -0.0619 -1.7783
H -0.1371 2.5812 0.3595
S 2.2403 -0.0616 0.7740
H -1.0231 -2.8320 0.8054
O -0.6301 -0.6511 2.5824
O -2.9353 -0.9487 1.6982
C 1.0174 0.8361 -0.0359
C -0.9607 -1.8730 0.2950
H -1.6184 -1.8568 -0.5691
H -2.1309 1.5016 1.2924
N -2.3651 0.7864 -1.7643
C 1.1630 0.7452 -1.3954
H 3.8183 -1.1908 -0.6988
S -1.5428 -0.7059 1.4802
C 2.9443 -0.5619 -0.7015
H 0.2332 1.6235 1.7886

Frequencies (harmonic, cm-1): 43, 57, 83, 99, 130, 178, 187, 195, 250, 293, 313, 339, 395, 427, 463, 494, 542, 546, 575, 646, 658, 717, 740, 760, 830, 850, 865, 878, 925, 975, 979, 1003, 1034, 1073, 1099, 1158, 1177, 1222, 1241, 1290, 1315, 1356, 1382, 1387, 1400, 1454, 1458, 1474, 1480, 1574, 2292, 3059, 3062, 3067, 3122, 3167, 3183, 3213, 3228, 3255
Zero-point energy: 101.0 kcal/mol
Entropy at 298.15 K (vibrations below 60 cm^-1 counted as 60): 474.4 J/(mol K)
Rotational constants (GHz): 1.049, 0.525, 0.432

### C1CC[C@H]2NOC[C@]23CCC[C@@H]3C1, C11H19NO

32
C11H19NO
C -0.4417 0.6149 -0.8085
H 0.3331 0.8506 2.7224
C -0.1962 -1.8818 -1.2082
H 1.0693 -1.1293 1.5721
H -0.8952 2.8291 1.8579
C -0.1959 1.8147 0.1113
H -1.9324 -0.6701 1.3686
C -0.9822 -0.6461 1.9134
H 0.0335 1.8941 -2.5239
O 0.2233 -3.0050 -0.4528
H -1.1573 -2.8022 0.9000
C -0.7120 0.7704 2.4088
C 1.6813 0.5204 -2.0068
H -2.0878 1.7833 1.1181
H -1.2908 -1.8820 -1.3118
H 0.2624 -1.9622 -2.1919
H 2.2731 1.4219 -1.8545
H -0.4231 2.7162 -0.4631
C 1.7452 -0.3870 -0.7593
C 0.2807 -0.6776 -0.3929
H 2.2405 0.1240 0.0673
C 0.1184 -1.2331 1.0448
H -1.3150 0.9526 3.2997
H 0.8667 1.8790 0.3655
H -0.2668 0.2132 -2.9281
H -1.5209 0.4556 -0.8943
H 2.2875 -1.3173 -0.9274
H -1.0959 -1.3127 2.7721
H 2.0813 0.0273 -2.8910
C 0.1887 0.8699 -2.1858
C -1.0289 1.8531 1.3865
N -0.1431 -2.6840 0.8918

Frequencies (harmonic, cm-1): 65, 107, 140, 197, 235, 251, 287, 311, 338, 361, 408, 422, 452, 492, 526, 653, 691, 700, 770, 802, 824, 854, 874, 878, 902, 911, 936, 953, 970, 994, 1008, 1019, 1046, 1057, 1064, 1084, 1098, 1105, 1126, 1136, 1160, 1192, 1213, 1228, 1229, 1245, 1260, 1269, 1284, 1298, 1305, 1315, 1322, 1334, 1346, 1358, 1378, 1388, 1394, 1403, 1405, 1410, 1479, 1485, 1489, 1496, 1498, 1501, 1503, 1511, 1525, 2967, 3008, 3012, 3017, 3021, 3026, 3038, 3049, 3050, 3060, 3061, 3065, 3067, 3073, 3088, 3097, 3110, 3116, 3385
Zero-point energy: 183.8 kcal/mol
Entropy at 298.15 K (vibrations below 60 cm^-1 counted as 60): 425.8 J/(mol K)
Rotational constants (GHz): 0.999, 0.923, 0.565